Bond lengths and angles (computed, isolated molecules, atoms numbered as in the SMILES, hydrogens last):

CC(=O)Oc1ccc(Cl)nc1:

{"bond": "C1-C2", "length_angstrom": 1.496}
{"bond": "C2=O3", "length_angstrom": 1.196}
{"bond": "C2-O4", "length_angstrom": 1.371}
{"bond": "O4-C5", "length_angstrom": 1.385}
{"bond": "C5:C6", "length_angstrom": 1.385}
{"bond": "C6:C7", "length_angstrom": 1.385}
{"bond": "C7:C8", "length_angstrom": 1.391}
{"bond": "C8-Cl9", "length_angstrom": 1.731}
{"bond": "C8:N10", "length_angstrom": 1.319}
{"bond": "N10:C11", "length_angstrom": 1.335}
{"bond": "C11:C5", "length_angstrom": 1.386}
{"bond": "C1-H12", "length_angstrom": 1.083}
{"bond": "C1-H13", "length_angstrom": 1.088}
{"bond": "C1-H14", "length_angstrom": 1.088}
{"bond": "C6-H15", "length_angstrom": 1.080}
{"bond": "C7-H16", "length_angstrom": 1.078}
{"bond": "C11-H17", "length_angstrom": 1.080}

{"angle": "C1-C2-O3", "value_degrees": 126.8}
{"angle": "C1-C2-O4", "value_degrees": 109.8}
{"angle": "O3-C2-O4", "value_degrees": 123.5}
{"angle": "C2-O4-C5", "value_degrees": 117.6}
{"angle": "O4-C5-C6", "value_degrees": 118.3}
{"angle": "O4-C5-C11", "value_degrees": 121.9}
{"angle": "C6-C5-C11", "value_degrees": 119.7}
{"angle": "C5-C6-C7", "value_degrees": 118.3}
{"angle": "C6-C7-C8", "value_degrees": 117.5}
{"angle": "C7-C8-Cl9", "value_degrees": 118.6}
{"angle": "C7-C8-N10", "value_degrees": 124.7}
{"angle": "Cl9-C8-N10", "value_degrees": 116.7}
{"angle": "C8-N10-C11", "value_degrees": 117.5}
{"angle": "N10-C11-C5", "value_degrees": 122.3}

CC(=O)Oc1ccc(F)nc1:

{"bond": "C1-C2", "length_angstrom": 1.496}
{"bond": "C2=O3", "length_angstrom": 1.196}
{"bond": "C2-O4", "length_angstrom": 1.370}
{"bond": "O4-C5", "length_angstrom": 1.387}
{"bond": "C5:C6", "length_angstrom": 1.387}
{"bond": "C6:C7", "length_angstrom": 1.384}
{"bond": "C7:C8", "length_angstrom": 1.388}
{"bond": "C8-F9", "length_angstrom": 1.334}
{"bond": "C8:N10", "length_angstrom": 1.308}
{"bond": "N10:C11", "length_angstrom": 1.337}
{"bond": "C11:C5", "length_angstrom": 1.384}
{"bond": "C1-H12", "length_angstrom": 1.088}
{"bond": "C1-H13", "length_angstrom": 1.084}
{"bond": "C1-H14", "length_angstrom": 1.087}
{"bond": "C6-H15", "length_angstrom": 1.080}
{"bond": "C7-H16", "length_angstrom": 1.078}
{"bond": "C11-H17", "length_angstrom": 1.080}

{"angle": "C1-C2-O3", "value_degrees": 126.6}
{"angle": "C1-C2-O4", "value_degrees": 109.9}
{"angle": "O3-C2-O4", "value_degrees": 123.5}
{"angle": "C2-O4-C5", "value_degrees": 117.3}
{"angle": "O4-C5-C6", "value_degrees": 118.4}
{"angle": "O4-C5-C11", "value_degrees": 121.8}
{"angle": "C6-C5-C11", "value_degrees": 119.8}
{"angle": "C5-C6-C7", "value_degrees": 118.3}
{"angle": "C6-C7-C8", "value_degrees": 116.8}
{"angle": "C7-C8-F9", "value_degrees": 118.1}
{"angle": "C7-C8-N10", "value_degrees": 126.0}
{"angle": "F9-C8-N10", "value_degrees": 116.0}
{"angle": "C8-N10-C11", "value_degrees": 117.0}
{"angle": "N10-C11-C5", "value_degrees": 122.1}

CC(=O)Oc1ccc(O)nc1:

{"bond": "C1-C2", "length_angstrom": 1.497}
{"bond": "C2=O3", "length_angstrom": 1.198}
{"bond": "C2-O4", "length_angstrom": 1.365}
{"bond": "O4-C5", "length_angstrom": 1.390}
{"bond": "C5:C6", "length_angstrom": 1.392}
{"bond": "C6:C7", "length_angstrom": 1.379}
{"bond": "C7:C8", "length_angstrom": 1.398}
{"bond": "C8-O9", "length_angstrom": 1.349}
{"bond": "C8:N10", "length_angstrom": 1.319}
{"bond": "N10:C11", "length_angstrom": 1.340}
{"bond": "C11:C5", "length_angstrom": 1.377}
{"bond": "C1-H12", "length_angstrom": 1.087}
{"bond": "C1-H13", "length_angstrom": 1.084}
{"bond": "C1-H14", "length_angstrom": 1.089}
{"bond": "C6-H15", "length_angstrom": 1.079}
{"bond": "C7-H16", "length_angstrom": 1.079}
{"bond": "O9-H17", "length_angstrom": 0.963}
{"bond": "C11-H18", "length_angstrom": 1.081}

{"angle": "C1-C2-O3", "value_degrees": 126.4}
{"angle": "C1-C2-O4", "value_degrees": 110.0}
{"angle": "O3-C2-O4", "value_degrees": 123.6}
{"angle": "C2-O4-C5", "value_degrees": 117.2}
{"angle": "O4-C5-C6", "value_degrees": 122.2}
{"angle": "O4-C5-C11", "value_degrees": 118.1}
{"angle": "C6-C5-C11", "value_degrees": 119.6}
{"angle": "C5-C6-C7", "value_degrees": 118.3}
{"angle": "C6-C7-C8", "value_degrees": 117.8}
{"angle": "C7-C8-O9", "value_degrees": 118.2}
{"angle": "C7-C8-N10", "value_degrees": 124.2}
{"angle": "O9-C8-N10", "value_degrees": 117.6}
{"angle": "C8-N10-C11", "value_degrees": 117.6}
{"angle": "N10-C11-C5", "value_degrees": 122.5}

CC(=O)Oc1ccc(S(C)(=O)=O)cn1:

{"bond": "C1-C2", "length_angstrom": 1.495}
{"bond": "C2=O3", "length_angstrom": 1.197}
{"bond": "C2-O4", "length_angstrom": 1.370}
{"bond": "O4-C5", "length_angstrom": 1.378}
{"bond": "C5:C6", "length_angstrom": 1.394}
{"bond": "C6:C7", "length_angstrom": 1.381}
{"bond": "C7:C8", "length_angstrom": 1.393}
{"bond": "C8-S9", "length_angstrom": 1.762}
{"bond": "S9-C10", "length_angstrom": 1.766}
{"bond": "S9=O11", "length_angstrom": 1.433}
{"bond": "S9=O12", "length_angstrom": 1.432}
{"bond": "C8:C13", "length_angstrom": 1.387}
{"bond": "C13:N14", "length_angstrom": 1.337}
{"bond": "N14:C5", "length_angstrom": 1.318}
{"bond": "C1-H15", "length_angstrom": 1.088}
{"bond": "C1-H16", "length_angstrom": 1.087}
{"bond": "C1-H17", "length_angstrom": 1.084}
{"bond": "C6-H18", "length_angstrom": 1.078}
{"bond": "C7-H19", "length_angstrom": 1.081}
{"bond": "C10-H20", "length_angstrom": 1.088}
{"bond": "C10-H21", "length_angstrom": 1.086}
{"bond": "C10-H22", "length_angstrom": 1.086}
{"bond": "C13-H23", "length_angstrom": 1.081}

{"angle": "C1-C2-O3", "value_degrees": 126.8}
{"angle": "C1-C2-O4", "value_degrees": 109.7}
{"angle": "O3-C2-O4", "value_degrees": 123.5}
{"angle": "C2-O4-C5", "value_degrees": 118.2}
{"angle": "O4-C5-C6", "value_degrees": 120.6}
{"angle": "O4-C5-N14", "value_degrees": 113.9}
{"angle": "C6-C5-N14", "value_degrees": 125.3}
{"angle": "C5-C6-C7", "value_degrees": 117.4}
{"angle": "C6-C7-C8", "value_degrees": 118.2}
{"angle": "C7-C8-S9", "value_degrees": 120.4}
{"angle": "C7-C8-C13", "value_degrees": 119.6}
{"angle": "S9-C8-C13", "value_degrees": 120.1}
{"angle": "C8-S9-C10", "value_degrees": 103.5}
{"angle": "C8-S9-O11", "value_degrees": 107.5}

CC(=O)c1ccc(C#N)cn1:

{"bond": "C1-C2", "length_angstrom": 1.499}
{"bond": "C2=O3", "length_angstrom": 1.213}
{"bond": "C2-C4", "length_angstrom": 1.507}
{"bond": "C4:C5", "length_angstrom": 1.394}
{"bond": "C5:C6", "length_angstrom": 1.383}
{"bond": "C6:C7", "length_angstrom": 1.395}
{"bond": "C7-C8", "length_angstrom": 1.433}
{"bond": "C8#N9", "length_angstrom": 1.158}
{"bond": "C7:C10", "length_angstrom": 1.397}
{"bond": "C10:N11", "length_angstrom": 1.329}
{"bond": "N11:C4", "length_angstrom": 1.337}
{"bond": "C1-H12", "length_angstrom": 1.089}
{"bond": "C1-H13", "length_angstrom": 1.085}
{"bond": "C1-H14", "length_angstrom": 1.089}
{"bond": "C5-H15", "length_angstrom": 1.079}
{"bond": "C6-H16", "length_angstrom": 1.080}
{"bond": "C10-H17", "length_angstrom": 1.082}

{"angle": "C1-C2-O3", "value_degrees": 123.1}
{"angle": "C1-C2-C4", "value_degrees": 117.6}
{"angle": "O3-C2-C4", "value_degrees": 119.3}
{"angle": "C2-C4-C5", "value_degrees": 119.2}
{"angle": "C2-C4-N11", "value_degrees": 117.2}
{"angle": "C5-C4-N11", "value_degrees": 123.6}
{"angle": "C4-C5-C6", "value_degrees": 118.6}
{"angle": "C5-C6-C7", "value_degrees": 118.2}
{"angle": "C6-C7-C8", "value_degrees": 121.1}
{"angle": "C6-C7-C10", "value_degrees": 119.0}
{"angle": "C8-C7-C10", "value_degrees": 119.9}
{"angle": "C7-C8-N9", "value_degrees": 179.8}
{"angle": "C7-C10-N11", "value_degrees": 122.9}
{"angle": "C10-N11-C4", "value_degrees": 117.7}